Geometry of CC[C@@H]1NCO[C@@H]2CC[C@@](C)(N)[C@]12C(=O)Nc1nnc[nH]1, C13H22N6O2 (calculated, gas phase, Å, at the energy minimum)

43
CC[C@@H]1NCO[C@@H]2CC[C@@](C)(N)[C@]12C(=O)Nc1nnc[nH]1
H -1.999 0.778 2.161
H 3.526 0.485 -0.462
H -2.132 2.953 -0.590
H 2.630 1.097 2.976
C -0.269 0.225 -0.121
H 2.541 1.783 0.245
C 2.514 0.778 -0.198
H -0.130 3.082 -1.851
C -1.308 2.422 -0.113
H -3.408 1.190 1.191
H 2.568 -0.453 1.424
N -0.434 -3.938 -1.608
H 1.325 0.241 3.800
C -0.443 -1.230 -0.556
H -0.336 1.611 2.464
N 1.319 -3.423 -2.837
H -1.168 -3.795 -0.933
H -3.179 1.184 -1.346
C -1.656 0.922 -0.008
H -2.781 -0.467 1.193
C 0.614 0.170 1.163
H 1.507 1.982 3.990
N -2.377 0.574 -1.246
N 0.407 -1.674 -1.514
H -1.190 2.850 0.880
H 0.779 3.034 -0.357
H 0.237 -0.660 1.766
C 0.442 -2.974 -1.980
O 1.786 0.829 -1.407
C 0.395 1.080 -1.225
C 1.585 1.163 3.278
O -1.311 -1.949 -0.065
H -0.510 -5.995 -2.244
H 0.984 2.291 1.555
H 1.183 -1.081 -1.785
C 0.661 1.399 2.088
H -2.737 -0.371 -1.169
C -0.001 2.529 -0.923
C -0.026 -5.038 -2.307
C -2.500 0.583 1.216
N 1.012 -4.759 -3.045
H -0.056 0.796 -2.172
N 1.939 -0.222 0.670

Rotational constants (GHz): 0.528, 0.228, 0.206